Computed reaction thermochemistry (isolated molecules, 298.15 K, machine-learned potential, ±0.03 eV)

| reaction | type | ΔH (eV) |
| --- | --- | --- |
| C#Cc1cnc(O)cc1Cl + Cl (hydrogen chloride) ⇌ C#Cc1ccc(O)nc1 + ClCl (chlorine) | reverse of the chlorination of the aromatic ring | 1.216 |
| C#Cc1cnc(O)c(Cl)c1 + Cl (hydrogen chloride) ⇌ C#Cc1ccc(O)nc1 + ClCl (chlorine) | reverse of the chlorination of the aromatic ring | 1.139 |
| C=Cc1ccc(O)nc1 ⇌ C#Cc1ccc(O)nc1 + [H][H] (hydrogen) | reverse of the hydrogenation of the C#C bond to C=C | 1.784 |
| C#Cc1ccc(O)nc1[N+](=O)[O-] + O (water) ⇌ C#Cc1ccc(O)nc1 + O[N+](=O)[O-] (nitric acid) | reverse of the nitration of the aromatic ring with nitric acid | 1.034 |
| C#Cc1cnc(O)c([N+](=O)[O-])c1 + O (water) ⇌ C#Cc1ccc(O)nc1 + O[N+](=O)[O-] (nitric acid) | reverse of the nitration of the aromatic ring with nitric acid | 1.140 |
| C#C (acetylene) + Cc1ccc(O)nc1 ⇌ C#Cc1ccc(O)nc1 + C (methane) | reverse of the exchange of groups with methane | -0.344 |
| C#Cc1ccc(OC(=O)CCl)cn1 + Cl (hydrogen chloride) ⇌ C#Cc1ccc(OC(C)=O)cn1 + ClCl (chlorine) | reverse of the chlorination of a saturated carbon | 0.981 |
| C#Cc1ccc(OC(C)=O)c(Cl)n1 + Cl (hydrogen chloride) ⇌ C#Cc1ccc(OC(C)=O)cn1 + ClCl (chlorine) | reverse of the chlorination of the aromatic ring | 1.299 |
| C#Cc1ncc(OC(C)=O)cc1[N+](=O)[O-] + O (water) ⇌ C#Cc1ccc(OC(C)=O)cn1 + O[N+](=O)[O-] (nitric acid) | reverse of the nitration of the aromatic ring with nitric acid | 0.997 |
| C=Cc1ccc(OC(C)=O)cn1 ⇌ C#Cc1ccc(OC(C)=O)cn1 + [H][H] (hydrogen) | reverse of the hydrogenation of the C#C bond to C=C | 1.925 |
| C#Cc1cc(Cl)c(OC(C)=O)cn1 + Cl (hydrogen chloride) ⇌ C#Cc1ccc(OC(C)=O)cn1 + ClCl (chlorine) | reverse of the chlorination of the aromatic ring | 1.219 |
| C#Cc1ccc(OC(C)=O)c([N+](=O)[O-])n1 + O (water) ⇌ C#Cc1ccc(OC(C)=O)cn1 + O[N+](=O)[O-] (nitric acid) | reverse of the nitration of the aromatic ring with nitric acid | 1.101 |
| C#Cc1ccc(OC=O)cn1 + CC (ethane) ⇌ C#Cc1ccc(OC(C)=O)cn1 + C (methane) | reverse of the exchange of groups with methane | -0.456 |
| C=Cc1ccc(OC(C)=O)nc1 ⇌ C#Cc1ccc(OC(C)=O)nc1 + [H][H] (hydrogen) | reverse of the hydrogenation of the C#C bond to C=C | 1.796 |
| C#Cc1ccc(O)nc1 + CC(=O)O (acetic acid) ⇌ C#Cc1ccc(OC(C)=O)nc1 + O (water) | reverse of the hydrolysis of the C(=O)-O bond | 0.333 |
| C#Cc1cnc(OC(C)=O)cc1Cl + Cl (hydrogen chloride) ⇌ C#Cc1ccc(OC(C)=O)nc1 + ClCl (chlorine) | reverse of the chlorination of the aromatic ring | 1.205 |
| C#C (acetylene) + CC(=O)Oc1ccc(C)cn1 ⇌ C#Cc1ccc(OC(C)=O)nc1 + C (methane) | reverse of the exchange of groups with methane | -0.313 |
| C#Cc1ccc(OC(C)=O)nc1[N+](=O)[O-] + O (water) ⇌ C#Cc1ccc(OC(C)=O)nc1 + O[N+](=O)[O-] (nitric acid) | reverse of the nitration of the aromatic ring with nitric acid | 1.030 |
| C#Cc1ccc(OC(C)=O)nc1Cl + Cl (hydrogen chloride) ⇌ C#Cc1ccc(OC(C)=O)nc1 + ClCl (chlorine) | reverse of the chlorination of the aromatic ring | 1.258 |
| C#Cc1ccc(OC(=O)CCl)nc1 + Cl (hydrogen chloride) ⇌ C#Cc1ccc(OC(C)=O)nc1 + ClCl (chlorine) | reverse of the chlorination of a saturated carbon | 0.978 |
| C#C (acetylene) + Cc1ccc(S(C)(=O)=O)cn1 ⇌ C#Cc1ccc(S(C)(=O)=O)cn1 + C (methane) | reverse of the exchange of groups with methane | -0.158 |
| C#Cc1ncc(S(C)(=O)=O)cc1[N+](=O)[O-] + O (water) ⇌ C#Cc1ccc(S(C)(=O)=O)cn1 + O[N+](=O)[O-] (nitric acid) | reverse of the nitration of the aromatic ring with nitric acid | 0.933 |
| C#Cc1ccc(S(C)(=O)=O)c(Cl)n1 + Cl (hydrogen chloride) ⇌ C#Cc1ccc(S(C)(=O)=O)cn1 + ClCl (chlorine) | reverse of the chlorination of the aromatic ring | 1.186 |
| C#Cc1ccc(S(=O)(=O)CCl)cn1 + Cl (hydrogen chloride) ⇌ C#Cc1ccc(S(C)(=O)=O)cn1 + ClCl (chlorine) | reverse of the chlorination of a saturated carbon | 0.999 |
| C#Cc1ccc(S(C)(=O)=O)c([N+](=O)[O-])n1 + O (water) ⇌ C#Cc1ccc(S(C)(=O)=O)cn1 + O[N+](=O)[O-] (nitric acid) | reverse of the nitration of the aromatic ring with nitric acid | 0.987 |
| C=Cc1ccc(S(C)(=O)=O)cn1 ⇌ C#Cc1ccc(S(C)(=O)=O)cn1 + [H][H] (hydrogen) | reverse of the hydrogenation of the C#C bond to C=C | 1.948 |
| C#Cc1ncc(S(C)(=O)=O)cc1Cl + Cl (hydrogen chloride) ⇌ C#Cc1ccc(S(C)(=O)=O)cn1 + ClCl (chlorine) | reverse of the chlorination of the aromatic ring | 1.154 |